Computed reaction thermochemistry (gas phase, 298.15 K, machine-learned potential, ±0.03 eV):

reaction: type; reaction enthalpy (eV)
Cc1csc(Cc2ccccc2)n1 + ClCl (chlorine) -> ClCc1csc(Cc2ccccc2)n1 + Cl (hydrogen chloride): chlorination of a saturated carbon; -1.127
Cc1csc(N(C)C)n1 + ClCl (chlorine) -> Cc1nc(N(C)C)sc1Cl + Cl (hydrogen chloride): chlorination of the aromatic ring; -1.100